## Reaction energies (calculated, isolated molecules, 298.15 K, ±0.6 kcal/mol)

reaction	type	heat of reaction (kcal/mol)	ΔG (kcal/mol)	log10 K
C=CCC1CC(=O)NC1=O + Cl ⇌ O=C1CC(CCCCl)C(=O)N1	addition of hydrogen chloride to the C=C bond	-14.7	-3.6	2.6